Vibrations, computed (isolated molecules, harmonic)

OCC1C=CCC=C1, C7H10O

Vibrational wavenumbers, cm⁻¹: 55, 125, 206, 276, 330, 391, 433, 506, 579, 603, 733, 741, 867, 891, 922, 944, 974, 995, 1005, 1013, 1022, 1107, 1121, 1180, 1210, 1223, 1226, 1278, 1362, 1376, 1398, 1421, 1428, 1452, 1477, 1517, 1688, 1736, 2992, 3005, 3011, 3031, 3094, 3144, 3153, 3169, 3176, 3800
Zero-point energy: 409 kJ/mol
Entropy at 298.15 K (vibrations below 60 cm^-1 counted as 60): 359.0 J/(mol K)
Rotational constants (GHz): 3.374, 1.733, 1.516

CS[C@@H]1C[C@@H](Oc2cnccc2N)CNC[C@H]1C(F)F, C13H19F2N3OS

Vibrational wavenumbers, cm⁻¹: 22, 41, 56, 64, 78, 86, 117, 150, 164, 177, 193, 201, 222, 254, 269, 277, 301, 309, 359, 366, 405, 423, 444, 452, 458, 498, 520, 536, 540, 568, 599, 635, 660, 692, 740, 757, 782, 800, 832, 840, 850, 853, 880, 919, 925, 931, 968, 976, 980, 982, 1000, 1026, 1056, 1074, 1093, 1103, 1108, 1128, 1155, 1179, 1204, 1213, 1224, 1244, 1252, 1273, 1298, 1304, 1330, 1336, 1340, 1355, 1361, 1365, 1379, 1396, 1399, 1402, 1417, 1431, 1435, 1457, 1471, 1482, 1484, 1487, 1498, 1509, 1549, 1624, 1630, 1663, 2946, 2977, 3019, 3026, 3042, 3046, 3080, 3094, 3096, 3099, 3123, 3132, 3145, 3169, 3172, 3189, 3575, 3586, 3698
Zero-point energy: 844 kJ/mol
Entropy at 298.15 K (vibrations below 60 cm^-1 counted as 60): 592.5 J/(mol K)
Rotational constants (GHz): 0.507, 0.230, 0.207